Computed geometry (gas phase, Å, at the energy minimum)

18
C6H8N2O2
H 1.611 -1.420 0.481
H -1.369 0.587 -1.909
C 0.347 1.179 0.056
C 0.183 -2.605 -0.480
C 0.560 -1.367 0.199
N -0.139 -3.560 -1.046
H -1.701 2.079 0.087
H -1.448 0.699 1.168
C -1.170 1.141 0.215
H -0.025 -1.291 1.119
N 1.195 1.198 1.282
C -1.198 0.115 -0.945
O 2.394 1.032 1.103
C 0.307 -0.164 -0.706
H -1.865 -0.737 -0.841
H 0.717 1.990 -0.564
H 0.944 -0.223 -1.585
O 0.656 1.349 2.366
SMILES: N#CC[C@H]1CC[C@H]1[N+](=O)[O-]

18
C6H8N2O2
H 1.424 1.533 1.268
H -0.560 -2.174 1.028
O 0.842 0.021 -3.050
C 0.605 0.868 1.545
H -0.680 1.023 -0.908
C 0.454 -0.226 0.499
H 0.839 0.434 2.517
N 1.026 0.421 -1.914
H -1.615 -0.742 0.997
C -0.030 0.149 -0.904
O 2.005 1.045 -1.528
H -1.765 -1.156 -1.474
H -0.173 -1.945 -1.441
N -1.613 2.247 1.714
C -0.794 -1.173 -0.991
H 1.394 -0.770 0.418
C -0.737 -1.212 0.556
C -0.620 1.657 1.668
SMILES: N#CC[C@H]1CC[C@@H]1[N+](=O)[O-]

54
C17H31N3O2S
H -4.150 1.932 3.919
H -0.023 -0.847 -2.927
O -2.642 0.734 1.361
N -2.251 3.749 -1.688
C 1.235 -2.902 -1.772
S -0.690 -0.412 -0.696
H -4.437 1.720 1.041
H 2.006 -4.912 -1.709
H 4.202 -4.375 -2.782
H 0.862 -0.606 2.517
H 0.548 -3.039 -0.933
H -4.483 0.339 2.149
H 4.526 -2.083 -3.738
H -2.404 1.701 -1.346
H 2.851 -3.894 -3.795
C 2.711 -1.249 -2.935
H -1.543 4.457 -1.840
H 0.198 0.923 4.328
C -1.653 1.643 1.800
C -0.281 1.031 1.677
H -2.556 0.110 3.873
C -0.771 2.419 -0.183
H -0.505 -0.656 4.629
H 0.884 0.501 -2.245
H 0.990 1.122 -0.082
H -0.828 -0.993 2.168
C -1.626 2.456 -1.437
H 2.923 -3.776 -0.748
H -0.009 3.201 -0.247
H 0.397 1.787 2.090
H 4.482 -2.051 -1.993
H -2.758 4.030 -0.857
H 3.172 -1.580 -0.362
C -3.906 1.211 1.846
C 0.523 -0.508 -2.045
H 3.081 -0.223 -2.905
O -1.599 2.766 0.957
H 1.703 -1.208 0.224
C -2.095 1.967 3.217
C 1.709 -1.441 -1.793
C 3.871 -2.241 -2.880
H -3.796 3.198 2.734
H -1.016 2.185 -2.301
N 2.347 -1.022 -0.539
C 2.392 -3.892 -1.698
H 0.666 -3.096 -2.688
N -1.861 0.814 4.091
C 3.365 -3.679 -2.853
C -3.591 2.168 3.015
H 2.179 -1.381 -3.883
C -0.069 1.073 0.162
C -0.158 -0.213 2.530
C -0.538 0.203 3.960
H -1.581 2.842 3.613
SMILES: NC[C@H]1O[C@]23OCC[C@H]2NCC[C@H]3[C@H]1SCC1(N)CCCCC1